Calculated conformers (isolated molecules, atoms numbered as in the SMILES, hydrogens last, from a machine-learned potential, ±0.004 eV)

C[C@H](c1cccc2ccccc12)[C@@H]1CCC[C@H]([N+](=O)[O-])C1

| conformer | shape | energy above the lowest (eV) |
| --- | --- | --- |
| 1 | C1-C2-C3-C4 -25°; C1-C2-C13-C14 58°; C16-C17-N18-O19 127°; C2 on C13 equatorial; N18 on C17 equatorial | 0.000 |
| 2 | C1-C2-C3-C4 -57°; C1-C2-C13-C14 -54°; C16-C17-N18-O19 -61°; C2 on C13 equatorial; N18 on C17 equatorial | 0.012 |
| 3 | C1-C2-C3-C4 -44°; C1-C2-C13-C14 -168°; C16-C17-N18-O19 -61°; C2 on C13 equatorial; N18 on C17 equatorial | 0.039 |
| 4 | C1-C2-C3-C4 -45°; C1-C2-C13-C14 -171°; C16-C17-N18-O19 133°; C2 on C13 equatorial; N18 on C17 equatorial | 0.040 |
| 5 | C1-C2-C3-C4 116°; C1-C2-C13-C14 -54°; C16-C17-N18-O19 116°; C2 on C13 equatorial; N18 on C17 equatorial | 0.052 |

C[C@H](c1cccc2cccnc12)[C@H]1CCCNC1

| conformer | shape | energy above the lowest (eV) |
| --- | --- | --- |
| 1 | C1-C2-C3-C4 -61°; C1-C2-C13-C14 -178°; C2 on C13 equatorial | 0.000 |
| 2 | C1-C2-C3-C4 -57°; C1-C2-C13-C14 -180°; C2 on C13 equatorial | 0.028 |
| 3 | C1-C2-C3-C4 -59°; C1-C2-C13-C14 -177°; C2 on C13 axial | 0.030 |
| 4 | C1-C2-C3-C4 -63°; C1-C2-C13-C14 179°; C2 on C13 axial | 0.054 |
| 5 | C1-C2-C3-C4 113°; C1-C2-C13-C14 167°; C2 on C13 axial | 0.092 |

C[C@H](c1cccc2cccnc12)[C@@H]1CCCNC1

| conformer | shape | energy above the lowest (eV) |
| --- | --- | --- |
| 1 | C1-C2-C3-C4 -59°; C1-C2-C13-C14 -56°; C2 on C13 equatorial | 0.000 |
| 2 | C1-C2-C3-C4 115°; C1-C2-C13-C14 -61°; C2 on C13 equatorial | 0.026 |
| 3 | C1-C2-C3-C4 118°; C1-C2-C13-C14 -55°; C2 on C13 axial | 0.047 |
| 4 | C1-C2-C3-C4 -44°; C1-C2-C13-C14 -169°; C2 on C13 equatorial | 0.047 |
| 5 | C1-C2-C3-C4 -71°; C1-C2-C13-C14 -51°; C2 on C13 axial | 0.091 |

C[C@H](c1cccc2ncnnc12)[C@H]1CCOCN1

| conformer | shape | energy above the lowest (eV) |
| --- | --- | --- |
| 1 | C1-C2-C3-C4 -52°; C1-C2-C13-C14 178°; C2 on C13 equatorial | 0.000 |
| 2 | C1-C2-C3-C4 113°; C1-C2-C13-C14 172°; C2 on C13 equatorial | 0.008 |
| 3 | C1-C2-C3-C4 -28°; C1-C2-C13-C14 -73°; C2 on C13 equatorial | 0.023 |
| 4 | C1-C2-C3-C4 134°; C1-C2-C13-C14 68°; C2 on C13 equatorial | 0.087 |
| 5 | C1-C2-C3-C4 -47°; C1-C2-C13-C14 62°; C2 on C13 equatorial | 0.106 |